**Reaction energies, calculated (isolated molecules, 298.15 K, machine-learned potential, ±0.7 kcal/mol)**

reaction: type | heat of reaction (kcal/mol)
O=C(NCO)OCC(F)(F)F + chlorine (ClCl) -> O=C(NCO)OC(Cl)C(F)(F)F + hydrogen chloride (Cl): chlorination of a saturated carbon | -25.9
O=C(NCO)OCC(F)(F)F + water (O) -> NCO + O=C(O)OCC(F)(F)F: hydrolysis of the C(=O)-N bond | 9.4
O=C(NCO)OCC(F)(F)F + chlorine (ClCl) -> O=C(NC(O)Cl)OCC(F)(F)F + hydrogen chloride (Cl): chlorination of a saturated carbon | -30.4
O=C(NCO)OCC(F)(F)F -> O=CNC(=O)OCC(F)(F)F + hydrogen ([H][H]): loss of hydrogen from the alcohol | 10.5
O=CSc1ccccc1 + nitric acid (O[N+](=O)[O-]) -> O=CSc1ccccc1[N+](=O)[O-] + water (O): nitration of the aromatic ring with nitric acid | -25.0
O=CSc1ccccc1 + hydrogen peroxide (OO) -> O=C(O)Sc1ccccc1 + water (O): oxidation of the C(=O)-H group with hydrogen peroxide | -83.0
O=CSc1ccccc1 + chlorine (ClCl) -> O=CSc1ccc(Cl)cc1 + hydrogen chloride (Cl): chlorination of the aromatic ring | -29.0
O=CSc1ccccc1 + chlorine (ClCl) -> O=CSc1ccccc1Cl + hydrogen chloride (Cl): chlorination of the aromatic ring | -27.6
CCCNc1cccc(SC)c1 + chlorine (ClCl) -> CCC(Cl)Nc1cccc(SC)c1 + hydrogen chloride (Cl): chlorination of a saturated carbon | -34.5
CCCNc1cccc(SC)c1 + nitric acid (O[N+](=O)[O-]) -> CCCNc1cc(SC)cc([N+](=O)[O-])c1 + water (O): nitration of the aromatic ring with nitric acid | -31.4
CCCNc1cccc(SC)c1 + chlorine (ClCl) -> CCCNc1cccc(SC)c1Cl + hydrogen chloride (Cl): chlorination of the aromatic ring | -28.8
CCCNc1cccc(SC)c1 + chlorine (ClCl) -> CCCNc1cc(Cl)cc(SC)c1 + hydrogen chloride (Cl): chlorination of the aromatic ring | -30.0